Computed conformers (gas phase, atoms numbered as in the SMILES, hydrogens last, ±0.1 kcal/mol)

CN(C)[C@H](O)CC=O:

conformer: shape | relative energy (kcal/mol)
1: C1-N2-C4-O5 -68°; N2-C4-O5-H16 171°; N2-C4-C6-C7 -173°; C4-C6-C7-O8 -9°; hydrogen bond O5-H···O8 2.14 Å | 0.00
2: C1-N2-C4-O5 66°; N2-C4-O5-H16 -83°; N2-C4-C6-C7 88°; C4-C6-C7-O8 10°; hydrogen bond O5-H···O8 1.95 Å | 1.44
3: C1-N2-C4-O5 69°; N2-C4-O5-H16 48°; N2-C4-C6-C7 -175°; C4-C6-C7-O8 99° | 1.58
4: C1-N2-C4-O5 -67°; N2-C4-O5-H16 89°; N2-C4-C6-C7 -157°; C4-C6-C7-O8 11° | 1.83
5: C1-N2-C4-O5 -59°; N2-C4-O5-H16 -69°; N2-C4-C6-C7 58°; C4-C6-C7-O8 39°; hydrogen bond O5-H···O8 2.03 Å | 2.41

CCC/C=C\CP(=O)(O)O:

1: C1-C2-C3-C4 -177°; C2-C3-C4-C5 -105°; C4-C5-C6-P7 -102°; C5-C6-P7-O8 -57°; C6-P7-O9-H22 162° | 0.00
2: C1-C2-C3-C4 -61°; C2-C3-C4-C5 -114°; C4-C5-C6-P7 86°; C5-C6-P7-O8 -66°; C6-P7-O9-H22 159° | 0.05
3: C1-C2-C3-C4 -176°; C2-C3-C4-C5 -122°; C4-C5-C6-P7 100°; C5-C6-P7-O8 -178°; C6-P7-O9-H22 148° | 0.58
4: C1-C2-C3-C4 -177°; C2-C3-C4-C5 -118°; C4-C5-C6-P7 -99°; C5-C6-P7-O8 -175°; C6-P7-O9-H22 -146° | 0.63
5: C1-C2-C3-C4 -177°; C2-C3-C4-C5 -106°; C4-C5-C6-P7 -98°; C5-C6-P7-O8 179°; C6-P7-O9-H22 -147° | 0.69

CCc1ncoc1[Si](C)(C)COC:

1: C1-C2-C3-N4 -69°; O6-C7-Si8-C9 6°; C7-Si8-C11-O12 -67°; Si8-C11-O12-C13 178° | 0.00
2: C1-C2-C3-N4 -71°; O6-C7-Si8-C9 176°; C7-Si8-C11-O12 -178°; Si8-C11-O12-C13 180° | 0.03
3: C1-C2-C3-N4 -72°; O6-C7-Si8-C9 12°; C7-Si8-C11-O12 -177°; Si8-C11-O12-C13 -180° | 0.16
4: C1-C2-C3-N4 -76°; O6-C7-Si8-C9 16°; C7-Si8-C11-O12 -61°; Si8-C11-O12-C13 -179° | 0.41